Dissociation curves of dimethylamine, CNC and c1cnc[nH]1, N···H (calculated, isolated molecules, molecules kept rigid in the shapes that they have in contact, zero with the same shapes far apart, from a machine-learned potential, ±0.1 kcal/mol)

distance (Å): interaction energy (kcal/mol)
1.53: -3.9
1.73: -8.3
1.93: -9.3
2.13: -8.8
2.33: -7.7
2.63: -5.9
2.93: -4.5
3.43: -2.8
3.93: -1.8
4.93: -0.9
5.93: -0.5
7.93: -0.2